Conformers (computed, isolated molecules, atoms numbered as in the SMILES, hydrogens last, ±0.4 kJ/mol)

C/N=C(/Cl)CCOC:

conformer: shape | energy above the lowest (kJ/mol)
1: N2-C3-C5-C6 105°; C3-C5-C6-O7 -64°; C5-C6-O7-C8 175° | 0.0
2: N2-C3-C5-C6 102°; C3-C5-C6-O7 -64°; C5-C6-O7-C8 174° | 0.6
3: N2-C3-C5-C6 102°; C3-C5-C6-O7 180°; C5-C6-O7-C8 180° | 4.9
4: N2-C3-C5-C6 103°; C3-C5-C6-O7 -63°; C5-C6-O7-C8 106° | 5.8
5: N2-C3-C5-C6 95°; C3-C5-C6-O7 -180°; C5-C6-O7-C8 -78° | 8.3

O=C(Br)CC(=O)c1ccc(Cl)cc1:

1: O1-C2-C4-C5 125°; C2-C4-C5-O6 122°; C4-C5-C7-C8 169° | 0.0
2: O1-C2-C4-C5 5°; C2-C4-C5-O6 -108°; C4-C5-C7-C8 0° | 0.9
3: O1-C2-C4-C5 100°; C2-C4-C5-O6 -8°; C4-C5-C7-C8 1° | 2.1

C=C(C)CC(OC)(OC)C(C)=O:

1: C1-C2-C4-C5 101°; C2-C4-C5-O6 61°; C4-C5-O6-C7 64°; C4-C5-O8-C9 173°; C4-C5-C10-C11 108° | 0.0
2: C1-C2-C4-C5 -87°; C2-C4-C5-O6 -177°; C4-C5-O6-C7 174°; C4-C5-O8-C9 66°; C4-C5-C10-C11 103° | 5.8
3: C1-C2-C4-C5 -127°; C2-C4-C5-O6 43°; C4-C5-O6-C7 62°; C4-C5-O8-C9 48°; C4-C5-C10-C11 155° | 6.7
4: C1-C2-C4-C5 -8°; C2-C4-C5-O6 -177°; C4-C5-O6-C7 -180°; C4-C5-O8-C9 52°; C4-C5-C10-C11 -52° | 7.7
5: C1-C2-C4-C5 95°; C2-C4-C5-O6 174°; C4-C5-O6-C7 47°; C4-C5-O8-C9 71°; C4-C5-C10-C11 148° | 10.2

N#Cc1cnnc(C(=O)N(C(=O)C2CCC2)c2ccccc2)n1:

1: N6-C7-C8-O9 -112°; C7-C8-N10-C11 20°; C8-N10-C11-O12 11°; N10-C11-C13-C14 -101°; C8-N10-C17-C18 -105° | 0.0
2: N6-C7-C8-O9 68°; C7-C8-N10-C11 15°; C8-N10-C11-O12 7°; N10-C11-C13-C14 -95°; C8-N10-C17-C18 81° | 1.5
3: N6-C7-C8-O9 -107°; C7-C8-N10-C11 17°; C8-N10-C11-O12 8°; N10-C11-C13-C14 164°; C8-N10-C17-C18 79° | 3.4